# Computed reaction enthalpies from bond strengths (gas phase, 298.15 K, bond dissociation enthalpies in kJ/mol, from a machine-learned potential, ±2 kJ/mol)

CCC(C)(C)S(C)=O + BrBr -> CS(=O)C(C)(C)Br + CCBr: ΔH -34.2 kJ/mol
  broken: C-C in CCC(C)(C)S(C)=O 352.6, Br-Br in BrBr 192.5
  formed: C-Br in CS(=O)C(C)(C)Br 282.8, C-Br in CCBr 296.5

C#CC(C)(C)CC#N + C -> CC + C#CC(C)CC#N: ΔH 22.5 kJ/mol
  broken: C-C in C#CC(C)(C)CC#N 329.5, C-H in C 438.0
  formed: C-C in CC 376.5, C-H in C#CC(C)CC#N 368.5